# Calculated molecules in contact (isolated molecules, best geometry found, against the relaxed molecules far apart, ±0.1 kcal/mol)

pair: energy gained on contact (kcal/mol), closest contact
C/C=C/N with Cc1ccccc1: 4.7, H···C 2.70 Å
NC(N)C(=O)O with OC=O: 12.4, N···H 1.72 Å
C=C(C)O with C=O: 6.0, H···O 1.92 Å
CN(C)/C=C/O with CN: 8.6, H···N 1.84 Å
CC/C=C/C=O with CF: 3.9, H···F 2.31 Å
OC[C@@H]1CS1 with CC#N: 5.4, O···H 2.38 Å
C=COCC=O with CS: 3.4, O···H 2.57 Å
CN(C)C#[N+][O-] with CN: 6.3, O···H 2.33 Å